**Calculated bond dissociation enthalpy by substituent (gas phase, 298.15 K, ±0.5 kcal/mol)**

substituent	molecule	product	bond dissociation enthalpy (kcal/mol)
dimethylamino	CC(=O)Nc1ccc(N(C)C)nn1	CC(=O)Nc1c[c]c(N(C)C)nn1 + [H]	109.6
tert-butyl	CC(=O)Nc1ccc(C(C)(C)C)nn1	CC(=O)Nc1c[c]c(C(C)(C)C)nn1 + [H]	110.5
isopropyl	CC(=O)Nc1ccc(C(C)C)nn1	CC(=O)Nc1c[c]c(C(C)C)nn1 + [H]	111.0
ethyl	CCc1ccc(NC(C)=O)nn1	CCc1[c]cc(NC(C)=O)nn1 + [H]	111.3
cyclopropyl	CC(=O)Nc1ccc(C2CC2)nn1	CC(=O)Nc1c[c]c(C2CC2)nn1 + [H]	111.6
benzyl	CC(=O)Nc1ccc(Cc2ccccc2)nn1	CC(=O)Nc1c[c]c(Cc2ccccc2)nn1 + [H]	111.9
H	CC(=O)Nc1cccnn1	CC(=O)Nc1c[c]cnn1 + [H]	111.9
hydroxymethyl	CC(=O)Nc1ccc(CO)nn1	CC(=O)Nc1c[c]c(CO)nn1 + [H]	112.0
ethynyl	C#Cc1ccc(NC(C)=O)nn1	C#Cc1[c]cc(NC(C)=O)nn1 + [H]	112.7
bromo	CC(=O)Nc1ccc(Br)nn1	CC(=O)Nc1c[c]c(Br)nn1 + [H]	113.1
acetamido	CC(=O)Nc1ccc(NC(C)=O)nn1	CC(=O)Nc1[c]cc(NC(C)=O)nn1 + [H]	113.3
trifluoromethyl	CC(=O)Nc1ccc(C(F)(F)F)nn1	CC(=O)Nc1c[c]c(C(F)(F)F)nn1 + [H]	113.4
cyano	CC(=O)Nc1ccc(C#N)nn1	CC(=O)Nc1c[c]c(C#N)nn1 + [H]	113.4
methoxy	COc1ccc(NC(C)=O)nn1	COc1[c]cc(NC(C)=O)nn1 + [H]	113.4
hydroxy	CC(=O)Nc1ccc(O)nn1	CC(=O)Nc1c[c]c(O)nn1 + [H]	113.6
formyl	CC(=O)Nc1ccc(C=O)nn1	CC(=O)Nc1c[c]c(C=O)nn1 + [H]	114.1
nitro	CC(=O)Nc1ccc([N+](=O)[O-])nn1	CC(=O)Nc1c[c]c([N+](=O)[O-])nn1 + [H]	114.4
methylsulfonyl	CC(=O)Nc1ccc(S(C)(=O)=O)nn1	CC(=O)Nc1c[c]c(S(C)(=O)=O)nn1 + [H]	114.8
carbamoyl	CC(=O)Nc1ccc(C(N)=O)nn1	CC(=O)Nc1c[c]c(C(N)=O)nn1 + [H]	114.8
carboxy	CC(=O)Nc1ccc(C(=O)O)nn1	CC(=O)Nc1c[c]c(C(=O)O)nn1 + [H]	115.0

substituent	molecule	product	bond dissociation enthalpy (kcal/mol)
trifluoromethoxy	OCCCC(=S)OCOC(F)(F)F	OCCC[C]=S + [O]COC(F)(F)F	91.9
phenoxy	OCCCC(=S)OCOc1ccccc1	OCCC[C]=S + [O]COc1ccccc1	94.5
dihydroxyboryl	OCCCC(=S)OCB(O)O	OCCC[C]=S + [O]CB(O)O	95.4
cyclobutyl	OCCCC(=S)OCC1CCC1	OCCC[C]=S + [O]CC1CCC1	96.3
tert-butyl	CC(C)(C)COC(=S)CCCO	CC(C)(C)C[O] + OCCC[C]=S	96.4
H	COC(=S)CCCO	C[O] + OCCC[C]=S	96.5
dimethylamino	CN(C)COC(=S)CCCO	CN(C)C[O] + OCCC[C]=S	96.7
fluoromethyl	OCCCC(=S)OCCF	OCCC[C]=S + [O]CCF	96.9
isopropenyl	C=C(C)COC(=S)CCCO	C=C(C)C[O] + OCCC[C]=S	96.9
allyl	C=CCCOC(=S)CCCO	C=CCC[O] + OCCC[C]=S	97.4
methyl	CCOC(=S)CCCO	CC[O] + OCCC[C]=S	97.6

substituent	molecule	product	bond dissociation enthalpy (kcal/mol)
trimethylsilyl	C[Si](C)(C)C(=O)CCC(=O)[Si](C)(C)C	C[Si](C)(C)C(=O)[CH]CC(=O)[Si](C)(C)C + [H]	90.2
methylsulfinyl	CS(=O)C(=O)CCC(=O)[Si](C)(C)C	CS(=O)C(=O)C[CH]C(=O)[Si](C)(C)C + [H]	90.7
H	C[Si](C)(C)C(=O)CCC=O	C[Si](C)(C)C(=O)[CH]CC=O + [H]	92.1
allyl	C=CCC(=O)CCC(=O)[Si](C)(C)C	C=CCC(=O)C[CH]C(=O)[Si](C)(C)C + [H]	92.1
bromo	C[Si](C)(C)C(=O)CCC(=O)Br	C[Si](C)(C)C(=O)[CH]CC(=O)Br + [H]	92.5
trifluoromethoxy	C[Si](C)(C)C(=O)CCC(=O)OC(F)(F)F	C[Si](C)(C)C(=O)[CH]CC(=O)OC(F)(F)F + [H]	92.7
propargyl	C#CCC(=O)CCC(=O)[Si](C)(C)C	C#CCC(=O)C[CH]C(=O)[Si](C)(C)C + [H]	93.0